Computed conformers (gas phase, atoms numbered as in the SMILES, hydrogens last, ±0.4 kJ/mol):

**CCO[C@@]1(NO)CC[C@@H](NC(=O)c2nn[nH]n2)[C@@H](C(=O)O)CN1**

{"conformer": "1", "shape": "C1-C2-O3-C4 168°; C2-O3-C4-N5 -60°; O3-C4-N5-O6 -72°; C4-N5-O6-H30 112°; C8-C9-N10-C11 -137°; hydrogen bond N10-H···N23 2.17 Å", "delta_e_kj_per_mol": 0.0}
{"conformer": "2", "shape": "C1-C2-O3-C4 168°; C2-O3-C4-N5 66°; O3-C4-N5-O6 -79°; C4-N5-O6-H30 -135°; C8-C9-N10-C11 -77°", "delta_e_kj_per_mol": 5.6}
{"conformer": "3", "shape": "C1-C2-O3-C4 71°; C2-O3-C4-N5 -90°; O3-C4-N5-O6 -45°; C4-N5-O6-H30 39°; C8-C9-N10-C11 -131°; hydrogen bond O6-H···O3 2.08 Å; hydrogen bond N10-H···N23 2.24 Å", "delta_e_kj_per_mol": 6.7}
{"conformer": "4", "shape": "C1-C2-O3-C4 -82°; C2-O3-C4-N5 -170°; O3-C4-N5-O6 -52°; C4-N5-O6-H30 49°; C8-C9-N10-C11 -132°; hydrogen bond O6-H···O3 2.07 Å", "delta_e_kj_per_mol": 8.1}
{"conformer": "5", "shape": "C1-C2-O3-C4 172°; C2-O3-C4-N5 -68°; O3-C4-N5-O6 -165°; C4-N5-O6-H30 -129°; C8-C9-N10-C11 -80°; hydrogen bond N10-H···N23 2.14 Å", "delta_e_kj_per_mol": 8.2}

**CCO[C@@]1(NO)CC[C@@H](NC(=O)c2nn[nH]n2)[C@H](C(=O)O)CN1**

{"conformer": "1", "shape": "C1-C2-O3-C4 115°; C2-O3-C4-N5 -47°; O3-C4-N5-O6 -68°; C4-N5-O6-H30 -34°; C8-C9-N10-C11 -141°; hydrogen bond O6-H···N23 2.02 Å", "delta_e_kj_per_mol": 0.0}
{"conformer": "2", "shape": "C1-C2-O3-C4 -177°; C2-O3-C4-N5 59°; O3-C4-N5-O6 70°; C4-N5-O6-H30 -113°; C8-C9-N10-C11 -141°", "delta_e_kj_per_mol": 1.4}
{"conformer": "3", "shape": "C1-C2-O3-C4 -174°; C2-O3-C4-N5 -37°; O3-C4-N5-O6 -66°; C4-N5-O6-H30 -36°; C8-C9-N10-C11 -141°; hydrogen bond O6-H···N23 2.05 Å", "delta_e_kj_per_mol": 3.2}
{"conformer": "4", "shape": "C1-C2-O3-C4 173°; C2-O3-C4-N5 -95°; O3-C4-N5-O6 71°; C4-N5-O6-H30 -119°; C8-C9-N10-C11 61°", "delta_e_kj_per_mol": 8.5}
{"conformer": "5", "shape": "C1-C2-O3-C4 83°; C2-O3-C4-N5 41°; O3-C4-N5-O6 56°; C4-N5-O6-H30 127°; C8-C9-N10-C11 -84°", "delta_e_kj_per_mol": 19.5}

**CCO[C@@]1(NO)CC[C@H](NC(=O)c2nn[nH]n2)[C@H](C(=O)O)CN1**

{"conformer": "1", "shape": "C1-C2-O3-C4 -94°; C2-O3-C4-N5 57°; O3-C4-N5-O6 68°; C4-N5-O6-H30 -106°; C8-C9-N10-C11 103°", "delta_e_kj_per_mol": 0.0}
{"conformer": "2", "shape": "C1-C2-O3-C4 101°; C2-O3-C4-N5 -58°; O3-C4-N5-O6 -73°; C4-N5-O6-H30 107°; C8-C9-N10-C11 128°", "delta_e_kj_per_mol": 2.9}
{"conformer": "3", "shape": "C1-C2-O3-C4 180°; C2-O3-C4-N5 53°; O3-C4-N5-O6 38°; C4-N5-O6-H30 124°; C8-C9-N10-C11 104°; hydrogen bond N10-H···O20 2.18 Å", "delta_e_kj_per_mol": 4.1}
{"conformer": "4", "shape": "C1-C2-O3-C4 -162°; C2-O3-C4-N5 -64°; O3-C4-N5-O6 67°; C4-N5-O6-H30 126°; C8-C9-N10-C11 153°", "delta_e_kj_per_mol": 13.3}
{"conformer": "5", "shape": "C1-C2-O3-C4 -156°; C2-O3-C4-N5 -173°; O3-C4-N5-O6 56°; C4-N5-O6-H30 -47°; C8-C9-N10-C11 88°; hydrogen bond O6-H···O3 2.14 Å; hydrogen bond N10-H···O20 2.14 Å", "delta_e_kj_per_mol": 13.6}

**CCO[C@@]1(NOC(=O)S(N)(=O)=O)CC[C@H](CO)N1**

{"conformer": "1", "shape": "C1-C2-O3-C4 -167°; C2-O3-C4-N5 -47°; O3-C4-N5-O6 -53°; C4-N5-O6-C7 -108°; N5-O6-C7-O8 -3°; hydrogen bond O17-H···O8 2.15 Å", "delta_e_kj_per_mol": 0.0}
{"conformer": "2", "shape": "C1-C2-O3-C4 -168°; C2-O3-C4-N5 -47°; O3-C4-N5-O6 -49°; C4-N5-O6-C7 -106°; N5-O6-C7-O8 -2°; hydrogen bond O17-H···O8 2.07 Å", "delta_e_kj_per_mol": 4.2}
{"conformer": "3", "shape": "C1-C2-O3-C4 175°; C2-O3-C4-N5 -72°; O3-C4-N5-O6 -179°; C4-N5-O6-C7 104°; N5-O6-C7-O8 7°; hydrogen bond O17-H···O12 2.00 Å", "delta_e_kj_per_mol": 4.7}
{"conformer": "4", "shape": "C1-C2-O3-C4 -171°; C2-O3-C4-N5 61°; O3-C4-N5-O6 65°; C4-N5-O6-C7 111°; N5-O6-C7-O8 1°; hydrogen bond N5-H···O8 2.10 Å", "delta_e_kj_per_mol": 8.0}
{"conformer": "5", "shape": "C1-C2-O3-C4 169°; C2-O3-C4-N5 -77°; O3-C4-N5-O6 -57°; C4-N5-O6-C7 103°; N5-O6-C7-O8 7°; hydrogen bond N5-H···O8 2.12 Å", "delta_e_kj_per_mol": 15.2}

**CCO[C@@]1(NS(=O)(=O)c2nc[nH]n2)C[C@@H](C#N)C[C@@H]1[P@@](C)CC**

{"conformer": "1", "shape": "C1-C2-O3-C4 176°; C2-O3-C4-N5 53°; O3-C4-N5-S6 72°; C4-N5-S6-O7 -25°; N5-S6-C9-N10 52°", "delta_e_kj_per_mol": 0.0}
{"conformer": "2", "shape": "C1-C2-O3-C4 -176°; C2-O3-C4-N5 -65°; O3-C4-N5-S6 101°; C4-N5-S6-O7 -165°; N5-S6-C9-N10 54°", "delta_e_kj_per_mol": 9.0}
{"conformer": "3", "shape": "C1-C2-O3-C4 -172°; C2-O3-C4-N5 52°; O3-C4-N5-S6 60°; C4-N5-S6-O7 -166°; N5-S6-C9-N10 -154°", "delta_e_kj_per_mol": 11.3}
{"conformer": "4", "shape": "C1-C2-O3-C4 165°; C2-O3-C4-N5 -83°; O3-C4-N5-S6 -16°; C4-N5-S6-O7 -162°; N5-S6-C9-N10 133°", "delta_e_kj_per_mol": 15.9}
{"conformer": "5", "shape": "C1-C2-O3-C4 -113°; C2-O3-C4-N5 -69°; O3-C4-N5-S6 -46°; C4-N5-S6-O7 -32°; N5-S6-C9-N10 -129°", "delta_e_kj_per_mol": 17.2}

**CCO[C@@]1(NS(=O)(=O)c2nc[nH]n2)C[C@@H](C#N)C[C@H]1[P@](C)CC**

{"conformer": "1", "shape": "C1-C2-O3-C4 -175°; C2-O3-C4-N5 -64°; O3-C4-N5-S6 117°; C4-N5-S6-O7 173°; N5-S6-C9-N10 -80°", "delta_e_kj_per_mol": 0.0}
{"conformer": "2", "shape": "C1-C2-O3-C4 168°; C2-O3-C4-N5 54°; O3-C4-N5-S6 -103°; C4-N5-S6-O7 33°; N5-S6-C9-N10 -56°", "delta_e_kj_per_mol": 3.4}
{"conformer": "3", "shape": "C1-C2-O3-C4 155°; C2-O3-C4-N5 -84°; O3-C4-N5-S6 79°; C4-N5-S6-O7 31°; N5-S6-C9-N10 131°", "delta_e_kj_per_mol": 8.9}
{"conformer": "4", "shape": "C1-C2-O3-C4 159°; C2-O3-C4-N5 -71°; O3-C4-N5-S6 170°; C4-N5-S6-O7 22°; N5-S6-C9-N10 172°", "delta_e_kj_per_mol": 11.0}
{"conformer": "5", "shape": "C1-C2-O3-C4 169°; C2-O3-C4-N5 60°; O3-C4-N5-S6 74°; C4-N5-S6-O7 64°; N5-S6-C9-N10 -71°", "delta_e_kj_per_mol": 12.5}